# Calculated enthalpies of homolysis (gas phase, 298.15 K, some bonds left out, from a machine-learned potential, ±0.4 kcal/mol)

## ON=CCB(O)O

| bond | radicals formed | enthalpy of homolysis (kcal/mol) |
| --- | --- | --- |
| N-O | [OH] (hydroxyl radical) + [N]=CCB(O)O | 62.7 |
| C-H | ON=C[CH]B(O)O + [H] (hydrogen atom) | 83.9 |
| O-H | [O]N=CCB(O)O + [H] (hydrogen atom) | 85.9 |
| C-B | [CH2]C=NO + O[B]O | 93.3 |
| C-C | [CH]=NO + [CH2]B(O)O | 96.8 |
| C-H | ON=[C]CB(O)O + [H] (hydrogen atom) | 103.7 |
| O-H | [O]B(O)CC=NO + [H] (hydrogen atom) | 115.3 |
| B-O | O[B]CC=NO + [OH] (hydroxyl radical) | 150.6 |

## CC(O)(O)C1CO1

| bond | radicals formed | enthalpy of homolysis (kcal/mol) |
| --- | --- | --- |
| C-C | [CH3] (methyl radical) + O[C](O)C1CO1 | 89.0 |
| C-C | C[C](O)O + [CH]1CO1 | 95.7 |
| C-O | C[C](O)C1CO1 + [OH] (hydroxyl radical) | 97.4 |
| C-H | [CH2]C(O)(O)C1CO1 + [H] (hydrogen atom) | 103.4 |
| C-H | CC(O)(O)C1[CH]O1 + [H] (hydrogen atom) | 104.9 |
| C-H | CC(O)(O)[C]1CO1 + [H] (hydrogen atom) | 105.6 |
| O-H | CC([O])(O)C1CO1 + [H] (hydrogen atom) | 108.2 |

## CC(CC[N+](=O)[O-])OO

| bond | radicals formed | enthalpy of homolysis (kcal/mol) |
| --- | --- | --- |
| O-O | CC([O])CC[N+](=O)[O-] + [OH] (hydroxyl radical) | 46.0 |
| C-N | [CH2]CC(C)OO + O=[N+][O-] | 63.7 |
| C-O | C[CH]CC[N+](=O)[O-] + [O]O | 73.0 |
| O-H | CC(CC[N+](=O)[O-])O[O] + [H] (hydrogen atom) | 87.1 |
| C-C | [CH2]C(C)OO + [CH2][N+](=O)[O-] | 93.2 |
| C-H | CC(C[CH][N+](=O)[O-])OO + [H] (hydrogen atom) | 95.6 |
| C-H | CC([CH]C[N+](=O)[O-])OO + [H] (hydrogen atom) | 99.9 |
| C-H | [CH2]C(CC[N+](=O)[O-])OO + [H] (hydrogen atom) | 102.4 |

## COC=CC(F)F

| bond | radicals formed | enthalpy of homolysis (kcal/mol) |
| --- | --- | --- |
| C-O | [CH3] (methyl radical) + [O]C=CC(F)F | 66.7 |
| C-H | COC=C[C](F)F + [H] (hydrogen atom) | 94.2 |
| C-H | [CH2]OC=CC(F)F + [H] (hydrogen atom) | 99.4 |
| C-O | C[O] (methoxy radical) + [CH]=CC(F)F | 102.8 |
| C-C | [CH]=COC + F[CH]F | 107.3 |
| C-F | COC=C[CH]F + [F] (fluorine atom) | 107.7 |
| C-H | CO[C]=CC(F)F + [H] (hydrogen atom) | 110.4 |
| C-H | COC=[C]C(F)F + [H] (hydrogen atom) | 114.1 |

## CCCP

| bond | radicals formed | enthalpy of homolysis (kcal/mol) |
| --- | --- | --- |
| C-P | [CH2]CC + [PH2] | 70.7 |
| P-H | CCC[PH] + [H] (hydrogen atom) | 81.8 |
| C-C | [CH2]C (ethyl radical) + [CH2]P | 84.7 |
| C-C | [CH3] (methyl radical) + [CH2]CP | 87.7 |
| C-H | CC[CH]P + [H] (hydrogen atom) | 96.6 |
| C-H | C[CH]CP + [H] (hydrogen atom) | 97.0 |
| C-H | [CH2]CCP + [H] (hydrogen atom) | 101.5 |

## COCC1CCCC1 (methoxymethylcyclopentane)

| bond | radicals formed | enthalpy of homolysis (kcal/mol) |
| --- | --- | --- |
| C-C | [CH2]OC + [CH]1CCCC1 | 83.2 |
| C-O | [CH3] (methyl radical) + [O]CC1CCCC1 | 83.5 |
| C-O | C[O] (methoxy radical) + [CH2]C1CCCC1 | 85.8 |
| C-H | CO[CH]C1CCCC1 + [H] (hydrogen atom) | 95.1 |
| C-H | COC[C]1CCCC1 + [H] (hydrogen atom) | 95.8 |
| C-H | [CH2]OCC1CCCC1 + [H] (hydrogen atom) | 96.0 |
| C-H | COCC1C[CH]CC1 + [H] (hydrogen atom) | 96.2 |
| C-H | COCC1[CH]CCC1 + [H] (hydrogen atom) | 96.6 |

## FC(F)C1CCCC1 (difluoromethylcyclopentane)

| bond | radicals formed | enthalpy of homolysis (kcal/mol) |
| --- | --- | --- |
| C-C | F[CH]F + [CH]1CCCC1 | 92.7 |
| C-H | FC(F)C1C[CH]CC1 + [H] (hydrogen atom) | 96.2 |
| C-H | FC(F)C1[CH]CCC1 + [H] (hydrogen atom) | 96.5 |
| C-H | FC(F)[C]1CCCC1 + [H] (hydrogen atom) | 96.7 |
| C-H | F[C](F)C1CCCC1 + [H] (hydrogen atom) | 101.5 |
| C-F | [F] (fluorine atom) + F[CH]C1CCCC1 | 121.8 |

## FC1CC(S)CO1

| bond | radicals formed | enthalpy of homolysis (kcal/mol) |
| --- | --- | --- |
| C-S | FC1C[CH]CO1 + [SH] (sulfanyl radical) | 72.3 |
| S-H | FC1CC([S])CO1 + [H] (hydrogen atom) | 87.7 |
| C-H | FC1C[C](S)CO1 + [H] (hydrogen atom) | 93.2 |
| C-H | FC1CC(S)[CH]O1 + [H] (hydrogen atom) | 94.4 |
| C-H | FC1[CH]C(S)CO1 + [H] (hydrogen atom) | 99.2 |
| C-H | F[C]1CC(S)CO1 + [H] (hydrogen atom) | 100.4 |
| C-F | [F] (fluorine atom) + SC1C[CH]OC1 | 116.9 |